## Conformers, computed (gas phase, atoms numbered as in the SMILES, hydrogens last, ±0.1 kcal/mol)

### CC(=O)CC(=O)N(C)CC(F)(F)F

| conformer | shape | energy above the lowest (kcal/mol) |
| --- | --- | --- |
| 1 | C1-C2-C4-C5 -78°; C2-C4-C5-O6 97°; C4-C5-N7-C8 180°; C5-N7-C9-C10 -95°; N7-C9-C10-F11 -180° | 0.00 |
| 2 | C1-C2-C4-C5 -79°; C2-C4-C5-O6 94°; C4-C5-N7-C8 179°; C5-N7-C9-C10 -96°; N7-C9-C10-F11 180° | 0.08 |
| 3 | C1-C2-C4-C5 76°; C2-C4-C5-O6 -91°; C4-C5-N7-C8 1°; C5-N7-C9-C10 -102°; N7-C9-C10-F11 57° | 0.15 |
| 4 | C1-C2-C4-C5 -63°; C2-C4-C5-O6 106°; C4-C5-N7-C8 1°; C5-N7-C9-C10 -98°; N7-C9-C10-F11 -67° | 0.58 |
| 5 | C1-C2-C4-C5 -65°; C2-C4-C5-O6 103°; C4-C5-N7-C8 -176°; C5-N7-C9-C10 100°; N7-C9-C10-F11 -172° | 1.02 |

### CC(=O)CC(=O)N(C)CCl

| conformer | shape | energy above the lowest (kcal/mol) |
| --- | --- | --- |
| 1 | C1-C2-C4-C5 -77°; C2-C4-C5-O6 97°; C4-C5-N7-C8 -172°; C5-N7-C9-Cl10 -85° | 0.00 |
| 2 | C1-C2-C4-C5 74°; C2-C4-C5-O6 -97°; C4-C5-N7-C8 11°; C5-N7-C9-Cl10 -94° | 1.07 |
| 3 | C1-C2-C4-C5 -52°; C2-C4-C5-O6 102°; C4-C5-N7-C8 178°; C5-N7-C9-Cl10 87° | 1.17 |

### CC(=O)CC(=O)N(C)CF

| conformer | shape | energy above the lowest (kcal/mol) |
| --- | --- | --- |
| 1 | C1-C2-C4-C5 -77°; C2-C4-C5-O6 95°; C4-C5-N7-C8 -174°; C5-N7-C9-F10 -85° | 0.00 |
| 2 | C1-C2-C4-C5 -47°; C2-C4-C5-O6 104°; C4-C5-N7-C8 176°; C5-N7-C9-F10 83° | 0.84 |
| 3 | C1-C2-C4-C5 -145°; C2-C4-C5-O6 98°; C4-C5-N7-C8 -174°; C5-N7-C9-F10 -86° | 1.10 |
| 4 | C1-C2-C4-C5 75°; C2-C4-C5-O6 -3°; C4-C5-N7-C8 175°; C5-N7-C9-F10 81° | 1.61 |

### CC(=O)CC(=O)N(C)CN

| conformer | shape | energy above the lowest (kcal/mol) |
| --- | --- | --- |
| 1 | C1-C2-C4-C5 -85°; C2-C4-C5-O6 75°; C4-C5-N7-C8 173°; C5-N7-C9-N10 82°; N7-C9-N10-H21 -61°; hydrogen bond N10-H···O3 2.16 Å | 0.00 |
| 2 | C1-C2-C4-C5 75°; C2-C4-C5-O6 -92°; C4-C5-N7-C8 -11°; C5-N7-C9-N10 75°; N7-C9-N10-H21 -62° | 0.42 |
| 3 | C1-C2-C4-C5 -80°; C2-C4-C5-O6 93°; C4-C5-N7-C8 175°; C5-N7-C9-N10 97°; N7-C9-N10-H21 -92°; hydrogen bond N10-H···O3 2.23 Å | 0.54 |
| 4 | C1-C2-C4-C5 -71°; C2-C4-C5-O6 100°; C4-C5-N7-C8 -11°; C5-N7-C9-N10 72°; N7-C9-N10-H21 -63° | 0.58 |
| 5 | C1-C2-C4-C5 74°; C2-C4-C5-O6 -93°; C4-C5-N7-C8 178°; C5-N7-C9-N10 95°; N7-C9-N10-H21 -60° | 1.37 |

### CC(=O)CC(=O)N(C)CO

| conformer | shape | energy above the lowest (kcal/mol) |
| --- | --- | --- |
| 1 | C1-C2-C4-C5 -93°; C2-C4-C5-O6 82°; C4-C5-N7-C8 172°; C5-N7-C9-O10 85°; N7-C9-O10-H21 -76°; hydrogen bond O10-H···O3 1.93 Å | 0.00 |
| 2 | C1-C2-C4-C5 -94°; C2-C4-C5-O6 83°; C4-C5-N7-C8 173°; C5-N7-C9-O10 86°; N7-C9-O10-H21 -76°; hydrogen bond O10-H···O3 1.93 Å | 0.03 |
| 3 | C1-C2-C4-C5 -72°; C2-C4-C5-O6 93°; C4-C5-N7-C8 17°; C5-N7-C9-O10 -69°; N7-C9-O10-H21 70°; hydrogen bond O10-H···O6 2.25 Å | 1.64 |
| 4 | C1-C2-C4-C5 -73°; C2-C4-C5-O6 102°; C4-C5-N7-C8 -15°; C5-N7-C9-O10 66°; N7-C9-O10-H21 -70°; hydrogen bond O10-H···O6 2.24 Å | 1.69 |
| 5 | C1-C2-C4-C5 -77°; C2-C4-C5-O6 15°; C4-C5-N7-C8 -19°; C5-N7-C9-O10 70°; N7-C9-O10-H21 -71° | 3.14 |

### CC(=O)CC(=O)N(C)COc1ccccc1

| conformer | shape | energy above the lowest (kcal/mol) |
| --- | --- | --- |
| 1 | C1-C2-C4-C5 77°; C2-C4-C5-O6 -96°; C4-C5-N7-C8 173°; C5-N7-C9-O10 82°; N7-C9-O10-C11 177° | 0.00 |
| 2 | C1-C2-C4-C5 -77°; C2-C4-C5-O6 95°; C4-C5-N7-C8 -173°; C5-N7-C9-O10 -84°; N7-C9-O10-C11 -179° | 0.00 |
| 3 | C1-C2-C4-C5 -77°; C2-C4-C5-O6 94°; C4-C5-N7-C8 -177°; C5-N7-C9-O10 -104°; N7-C9-O10-C11 73° | 0.12 |
| 4 | C1-C2-C4-C5 -163°; C2-C4-C5-O6 104°; C4-C5-N7-C8 8°; C5-N7-C9-O10 128°; N7-C9-O10-C11 -72° | 0.47 |
| 5 | C1-C2-C4-C5 -74°; C2-C4-C5-O6 95°; C4-C5-N7-C8 -10°; C5-N7-C9-O10 99°; N7-C9-O10-C11 178° | 1.42 |